Heats of reaction, calculated (gas phase, 298.15 K, ±0.6 to 1.3 kcal/mol):

reaction,type,heat of reaction (kcal/mol),ΔG (kcal/mol),log10 K
Cc1nonc1Cl + ClCl -> ClCc1nonc1Cl + Cl,chlorination of a saturated carbon,-23.2,-22.6,16.6
Cc1nonc1NB(O)O + ClCl -> OB(O)Nc1nonc1CCl + Cl,chlorination of a saturated carbon,-18.1,-17.5,12.9
Cc1nsc(CCO)n1 -> Cc1nsc(CC=O)n1 + [H][H],loss of hydrogen from the alcohol,21.2,11.5,-8.4
Cc1nsc2cc(C(=O)Nc3nnno3)c(OCC(C)C)nc12 + C -> CCC + CCOc1nc2c(C)nsc2cc1C(=O)Nc1nnno1,exchange of groups with methane,4.9,2.7,-2.0
Cc1nsc2cc(C(=O)Nc3nnno3)c(OCC(C)C)nc12 + C -> CC(C)C + COc1nc2c(C)nsc2cc1C(=O)Nc1nnno1,exchange of groups with methane,6.7,4.9,-3.6
Cc1nsc2cc(C(=O)Nc3nnno3)c(OCC(C)C)nc12 + O[N+](=O)[O-] -> Cc1nsc2c([N+](=O)[O-])c(C(=O)Nc3nnno3)c(OCC(C)C)nc12 + O,nitration of the aromatic ring with nitric acid,-21.2,-18.9,13.8
Cc1nsc2cc(C(=O)Nc3nnno3)c(OCC(C)C)nc12 + ClCl -> Cc1nsc2cc(C(=O)Nc3nnno3)c(OCC(C)CCl)nc12 + Cl,chlorination of a saturated carbon,-28.4,-27.2,19.9
Cc1nsnc1OC(F)F + ClCl -> FC(F)Oc1nsnc1CCl + Cl,chlorination of a saturated carbon,-24.3,-23.3,17.1
Cc1nsnc1OC(F)F + ClCl -> Cc1nsnc1OC(F)(F)Cl + Cl,chlorination of a saturated carbon,-24.2,-22.9,16.8
Cc1oc(F)cc1C#N + ClCl -> N#Cc1cc(F)oc1CCl + Cl,chlorination of a saturated carbon,-23.7,-23.2,17.0